## Computed bond strengths (isolated molecules, 298.15 K, machine-learned potential, ±0.02 eV)

### CCN=CCCN

bond	radicals formed	bond dissociation enthalpy (eV)
C-C	methyl radical ([CH3]) + [CH2]N=CCCN	3.434
C-N	ethyl radical ([CH2]C) + [N]=CCCN	3.275
C-C	[CH]=NCC + [CH2]CN	3.974
C-C	[CH2]C=NCC + [CH2]N	3.156
C-N	[CH2]CC=NCC + amino radical ([NH2])	3.800
C-H	[CH2]CN=CCCN + hydrogen atom ([H])	4.437
C-H	C[CH]N=CCCN + hydrogen atom ([H])	3.750
C-H	CCN=[C]CCN + hydrogen atom ([H])	4.204
C-H	CCN=C[CH]CN + hydrogen atom ([H])	3.905
C-H	CCN=CC[CH]N + hydrogen atom ([H])	3.998
N-H	CCN=CCC[NH] + hydrogen atom ([H])	4.376

### COCC(N)CN

bond	radicals formed	bond dissociation enthalpy (eV)
C-O	methyl radical ([CH3]) + NCC(N)C[O]	3.589
C-O	methoxy radical (C[O]) + [CH2]C(N)CN	3.752
C-C	[CH2]OC + N[CH]CN	3.447
C-N	COC[CH]CN + amino radical ([NH2])	3.863
C-C	COC[CH]N + [CH2]N	3.315
C-N	[CH2]C(N)COC + amino radical ([NH2])	3.752
C-H	[CH2]OCC(N)CN + hydrogen atom ([H])	4.175
C-H	CO[CH]C(N)CN + hydrogen atom ([H])	4.156
C-H	COC[C](N)CN + hydrogen atom ([H])	4.005
N-H	COCC([NH])CN + hydrogen atom ([H])	4.357
C-H	COCC(N)[CH]N + hydrogen atom ([H])	3.938
N-H	COCC(N)C[NH] + hydrogen atom ([H])	4.331

### CC(=O)NCC(Br)CCN(C)C

bond	radicals formed	bond dissociation enthalpy (eV)
C-C	methyl radical ([CH3]) + CN(C)CCC(Br)CN[C]=O	3.860
C-N	acetyl radical (C[C]=O) + CN(C)CCC(Br)C[NH]	4.252
C-N	CC([NH])=O + [CH2]C(Br)CCN(C)C	4.165
C-C	[CH2]NC(C)=O + CN(C)CC[CH]Br	3.730
C-Br	CC(=O)NC[CH]CCN(C)C + bromine atom ([Br])	3.132
C-C	CC(=O)NC[CH]Br + [CH2]CN(C)C	4.026
C-C	[CH2]C(Br)CNC(C)=O + [CH2]N(C)C	3.527
C-N	[CH2]CC(Br)CNC(C)=O + C[N]C	3.501
C-N	C[N]CCC(Br)CNC(C)=O + methyl radical ([CH3])	3.461
C-H	[CH2]C(=O)NCC(Br)CCN(C)C + hydrogen atom ([H])	4.306
N-H	CC(=O)[N]CC(Br)CCN(C)C + hydrogen atom ([H])	4.753
C-H	CC(=O)N[CH]C(Br)CCN(C)C + hydrogen atom ([H])	4.047
C-H	CC(=O)NC[C](Br)CCN(C)C + hydrogen atom ([H])	4.289
C-H	CC(=O)NCC(Br)[CH]CN(C)C + hydrogen atom ([H])	4.203
C-H	CC(=O)NCC(Br)C[CH]N(C)C + hydrogen atom ([H])	3.988
C-H	[CH2]N(C)CCC(Br)CNC(C)=O + hydrogen atom ([H])	4.030

### CC(=O)OC(CCC(=O)O)Oc1ccccc1

bond	radicals formed	bond dissociation enthalpy (eV)
C-C	methyl radical ([CH3]) + O=[C]OC(CCC(=O)O)Oc1ccccc1	4.051
C-O	acetyl radical (C[C]=O) + [O]C(CCC(=O)O)Oc1ccccc1	4.215
C-O	CC([O])=O + O=C(O)CC[CH]Oc1ccccc1	3.929
C-C	CC(=O)O[CH]Oc1ccccc1 + [CH2]CC(=O)O	4.004
C-C	[CH2]C(OC(C)=O)Oc1ccccc1 + [CH2]C(=O)O	3.840
C-C	[CH2]CC(OC(C)=O)Oc1ccccc1 + O=[C]O	4.033
C-O	CC(=O)OC(CC[C]=O)Oc1ccccc1 + hydroxyl radical ([OH])	4.751
C-O	CC(=O)O[CH]CCC(=O)O + phenoxy radical ([O]c1ccccc1)	3.075
C-O	CC(=O)OC([O])CCC(=O)O + phenyl radical ([c]1ccccc1)	4.366
C-H	[CH2]C(=O)OC(CCC(=O)O)Oc1ccccc1 + hydrogen atom ([H])	4.282
C-H	CC(=O)O[C](CCC(=O)O)Oc1ccccc1 + hydrogen atom ([H])	4.239
C-H	CC(=O)OC([CH]CC(=O)O)Oc1ccccc1 + hydrogen atom ([H])	4.370
C-H	CC(=O)OC(C[CH]C(=O)O)Oc1ccccc1 + hydrogen atom ([H])	4.110
O-H	CC(=O)OC(CCC([O])=O)Oc1ccccc1 + hydrogen atom ([H])	4.764
C-H	CC(=O)OC(CCC(=O)O)Oc1[c]cccc1 + hydrogen atom ([H])	4.892
C-H	CC(=O)OC(CCC(=O)O)Oc1c[c]ccc1 + hydrogen atom ([H])	4.890
C-H	CC(=O)OC(CCC(=O)O)Oc1cc[c]cc1 + hydrogen atom ([H])	4.932

### CCc1ccc(C(N)=O)nc1

bond	radicals formed	bond dissociation enthalpy (eV)
C-C	methyl radical ([CH3]) + [CH2]c1ccc(C(N)=O)nc1	3.358
C-C	ethyl radical ([CH2]C) + NC(=O)c1cc[c]cn1	4.499
C-C	CCc1cc[c]nc1 + N[C]=O	4.357
C-N	CCc1ccc([C]=O)nc1 + amino radical ([NH2])	4.541
C-H	[CH2]Cc1ccc(C(N)=O)nc1 + hydrogen atom ([H])	4.414
C-H	C[CH]c1ccc(C(N)=O)nc1 + hydrogen atom ([H])	3.766
C-H	CCc1[c]cc(C(N)=O)nc1 + hydrogen atom ([H])	4.858
C-H	CCc1c[c]c(C(N)=O)nc1 + hydrogen atom ([H])	5.000
N-H	CCc1ccc(C([NH])=O)nc1 + hydrogen atom ([H])	5.032
C-H	CCc1[c]nc(C(N)=O)cc1 + hydrogen atom ([H])	4.669

### CCCOC(=O)c1cccc(C2CC2)c1

bond	radicals formed	bond dissociation enthalpy (eV)
C-C	methyl radical ([CH3]) + [CH2]COC(=O)c1cccc(C2CC2)c1	3.932
C-C	ethyl radical ([CH2]C) + [CH2]OC(=O)c1cccc(C2CC2)c1	3.858
C-O	[CH2]CC + [O]C(=O)c1cccc(C2CC2)c1	3.886
C-O	CCC[O] + O=[C]c1cccc(C2CC2)c1	4.352
C-C	CCCO[C]=O + [c]1cccc(C2CC2)c1	4.663
C-C	CCCOC(=O)c1c[c]ccc1 + [CH]1CC1	4.902
C-H	[CH2]CCOC(=O)c1cccc(C2CC2)c1 + hydrogen atom ([H])	4.410
C-H	C[CH]COC(=O)c1cccc(C2CC2)c1 + hydrogen atom ([H])	4.309
C-H	CC[CH]OC(=O)c1cccc(C2CC2)c1 + hydrogen atom ([H])	4.249
C-H	CCCOC(=O)c1[c]ccc(C2CC2)c1 + hydrogen atom ([H])	4.951
C-H	CCCOC(=O)c1c[c]cc(C2CC2)c1 + hydrogen atom ([H])	4.885
C-H	CCCOC(=O)c1cc[c]c(C2CC2)c1 + hydrogen atom ([H])	4.894
C-H	CCCOC(=O)c1cccc([C]2CC2)c1 + hydrogen atom ([H])	4.266
C-H	CCCOC(=O)c1cccc(C2[CH]C2)c1 + hydrogen atom ([H])	4.694
C-H	CCCOC(=O)c1[c]c(C2CC2)ccc1 + hydrogen atom ([H])	4.896

### CC(C)(C)C1CC(S(C)(=O)=O)CCC1=O

bond	radicals formed	bond dissociation enthalpy (eV)
C-C	methyl radical ([CH3]) + C[C](C)C1CC(S(C)(=O)=O)CCC1=O	3.680
C-C	tert-butyl radical (C[C](C)C) + CS(=O)(=O)C1C[CH]C(=O)CC1	3.285
C-S	CC(C)(C)C1C[CH]CCC1=O + C[S](=O)=O	3.090
C-S	CC(C)(C)C1CC([S](=O)=O)CCC1=O + methyl radical ([CH3])	3.094
C-H	[CH2]C(C)(C)C1CC(S(C)(=O)=O)CCC1=O + hydrogen atom ([H])	4.405
C-H	CC(C)(C)[C]1CC(S(C)(=O)=O)CCC1=O + hydrogen atom ([H])	3.851
C-H	CC(C)(C)C1[CH]C(S(C)(=O)=O)CCC1=O + hydrogen atom ([H])	4.159
C-H	CC(C)(C)C1C[C](S(C)(=O)=O)CCC1=O + hydrogen atom ([H])	4.202
C-H	[CH2]S(=O)(=O)C1CCC(=O)C(C(C)(C)C)C1 + hydrogen atom ([H])	4.535
C-H	CC(C)(C)C1CC(S(C)(=O)=O)[CH]CC1=O + hydrogen atom ([H])	4.192
C-H	CC(C)(C)C1CC(S(C)(=O)=O)C[CH]C1=O + hydrogen atom ([H])	3.992

### 3-phenylpyridine (c1ccc(-c2cccnc2)cc1)

bond	radicals formed	bond dissociation enthalpy (eV)
C-C	phenyl radical ([c]1ccccc1) + [c]1cccnc1	5.128
C-H	[c]1ccc(-c2cccnc2)cc1 + hydrogen atom ([H])	4.902
C-H	[c]1cccc(-c2cccnc2)c1 + hydrogen atom ([H])	4.889
C-H	[c]1ccccc1-c1cccnc1 + hydrogen atom ([H])	4.885
C-H	[c]1ccncc1-c1ccccc1 + hydrogen atom ([H])	4.857
C-H	[c]1cncc(-c2ccccc2)c1 + hydrogen atom ([H])	4.901
C-H	[c]1ccc(-c2ccccc2)cn1 + hydrogen atom ([H])	4.667
C-H	[c]1ncccc1-c1ccccc1 + hydrogen atom ([H])	4.622